Distorted molecules, computed positions (Å) and forces (eV/Å, ±0.009). Atoms in the order of the SMILES, hydrogens last

**O=C=CCO**

Energy above the relaxed shape: 2.818 eV

Positions:
O1 -1.324 2.003 1.944
C2 -0.488 0.914 1.316
C3 0.221 -0.043 0.758
C4 -0.150 -0.606 -0.584
O5 0.816 -0.322 -1.583
H6 1.097 -0.385 1.288
H7 -1.136 -0.242 -0.877
H8 -0.197 -1.691 -0.533
H9 0.966 0.625 -1.583

Forces:
O1 5.891 -7.698 -4.458
C2 -5.439 7.121 4.151
C3 -0.457 0.673 0.414
C4 -0.109 -0.122 -0.477
O5 -0.013 -0.011 0.268
H6 0.100 -0.050 0.026
H7 0.027 0.023 0.050
H8 0.009 0.002 0.094
H9 -0.010 0.060 -0.066

Bond to hydrogen, length, relaxed length, force on H away from its neighbour:
C3–H6 1.079 1.079 0.110
C4–H7 1.091 1.091 -0.030
C4–H8 1.087 1.087 0.002
O5–H9 0.959 0.959 0.058

**COC(=O)CCC(Cl)Cl**

Energy above the relaxed shape: 2.610 eV

Positions:
C1 0.649 -1.449 2.597
O2 0.482 -1.621 1.264
C3 0.470 -0.327 0.590
O4 0.416 0.805 1.283
C5 0.304 -0.431 -0.889
C6 0.065 0.776 -1.557
C7 -1.187 1.494 -1.267
Cl8 -2.537 0.569 -1.703
Cl9 -1.264 3.072 -2.068
H10 -0.179 -1.034 3.117
H11 1.709 -0.824 2.930
H12 0.752 -2.465 2.794
H13 -0.547 -1.226 -1.263
H14 1.271 -0.981 -1.183
H15 0.062 0.740 -2.765
H16 0.924 1.471 -1.266
H17 -1.332 1.701 -0.218

Forces:
C1 3.688 1.261 2.445
O2 0.035 4.648 -4.644
C3 -2.115 2.802 4.623
O4 0.727 -6.058 -3.636
C5 -0.002 -6.464 0.074
C6 2.403 4.682 -4.295
C7 -0.200 1.227 1.350
Cl8 -1.839 -1.304 -0.739
Cl9 0.270 0.147 -0.170
H10 -0.660 0.614 0.226
H11 -3.043 -1.720 -1.057
H12 0.460 -1.622 1.886
H13 1.928 1.557 1.668
H14 -1.242 0.972 -0.086
H15 0.382 -0.434 2.716
H16 -1.135 -0.455 -0.617
H17 0.342 0.149 0.256

Bond to hydrogen, length, relaxed length, force on H away from its neighbour:
C1–H10 1.062 1.086 0.865
C1–H11 1.275 1.086 -3.650
C1–H12 1.040 1.084 1.987
C5–H13 1.223 1.091 -2.863
C5–H14 1.151 1.090 -1.486
C6–H15 1.209 1.090 -2.703
C6–H16 1.143 1.089 -1.287
C7–H17 1.079 1.082 0.232

**C=C/C=C\P(=O)(O)O**

Energy above the relaxed shape: 5.716 eV

Positions:
C1 1.309 2.542 -0.772
C2 0.831 1.555 -0.272
C3 0.902 0.064 -0.790
C4 0.176 -1.016 -0.515
P5 -0.968 -0.996 0.824
O6 -1.467 0.084 1.450
O7 -0.363 -2.258 1.806
O8 -2.122 -1.766 0.011
H9 2.149 2.389 -1.341
H10 1.179 3.366 -0.655
H11 -0.055 1.513 0.595
H12 1.744 0.044 -1.470
H13 0.727 -1.868 -0.905
H14 -1.129 -2.270 2.741
H15 -3.022 -1.303 -0.256

Forces:
C1 6.604 -8.662 -5.564
C2 -8.975 -10.999 6.446
C3 1.968 4.059 0.272
C4 2.189 0.874 0.942
P5 2.237 -11.729 -4.343
O6 -2.901 8.859 5.049
O7 -4.254 2.169 2.587
O8 -3.154 0.537 -0.823
H9 1.749 -0.494 -2.251
H10 -3.275 16.766 3.341
H11 2.286 0.955 -2.306
H12 -0.032 -0.683 -0.449
H13 -1.188 -0.624 0.152
H14 3.519 0.114 -4.331
H15 3.227 -1.138 1.277

Bond to hydrogen, length, relaxed length, force on H away from its neighbour:
C1–H9 1.026 1.083 2.754
C1–H10 0.842 1.079 17.370
C2–H11 1.240 1.080 -3.277
C3–H12 1.082 1.087 0.270
C4–H13 1.087 1.084 -0.168
O7–H14 1.209 0.961 -5.581
O8–H15 1.047 0.962 -3.604

**O=C(CO)SCC1CCC1**

Energy above the relaxed shape: 1.790 eV

Positions:
O1 -0.100 -2.270 0.276
C2 0.830 -1.964 1.091
C3 1.108 -2.684 2.261
O4 0.436 -3.809 2.426
S5 1.682 -0.513 0.682
C6 0.987 -0.034 -0.905
C7 -0.320 0.774 -0.724
C8 -0.285 2.184 0.039
C9 -1.448 2.582 -0.991
C10 -1.010 1.404 -1.907
H11 2.199 -2.955 2.307
H12 0.937 -1.993 3.191
H13 -0.252 -3.851 1.619
H14 1.673 0.671 -1.416
H15 0.737 -0.848 -1.540
H16 -1.115 0.076 -0.171
H17 -0.512 2.185 1.054
H18 0.542 2.597 -0.198
H19 -2.479 2.418 -0.583
H20 -1.410 3.634 -1.402
H21 -0.301 1.695 -2.669
H22 -1.819 0.827 -2.417

Forces:
O1 1.915 -0.549 2.479
C2 -3.699 1.878 -5.971
C3 3.294 1.120 4.487
O4 -4.349 -2.863 -2.625
S5 1.351 0.521 0.382
C6 -1.302 1.972 0.067
C7 -1.341 -1.647 2.873
C8 -6.243 -4.112 -1.908
C9 0.033 0.887 0.272
C10 -1.033 0.093 -0.563
H11 -0.544 0.700 -0.150
H12 0.363 -0.685 -1.553
H13 2.018 0.099 2.472
H14 0.190 -0.715 0.473
H15 0.296 -1.007 -0.350
H16 1.712 1.387 -1.054
H17 -0.245 0.062 1.631
H18 5.646 3.277 -1.366
H19 1.017 0.056 -0.196
H20 -0.008 -1.200 0.344
H21 0.278 0.341 -0.240
H22 0.651 0.383 0.494

Bond to hydrogen, length, relaxed length, force on H away from its neighbour:
C3–H11 1.125 1.094 -0.702
C3–H12 1.171 1.093 -1.690
O4–H13 1.061 0.965 -3.192
C6–H14 1.108 1.090 -0.555
C6–H15 1.062 1.090 0.911
C7–H16 1.194 1.090 -2.439
C8–H17 1.040 1.086 1.645
C8–H18 0.954 1.091 6.650
C9–H19 1.121 1.088 -1.015
C9–H20 1.130 1.087 -1.242
C10–H21 1.081 1.091 0.443
C10–H22 1.117 1.087 -0.895